## Acidities, computed (isolated molecules, 298.15 K, machine-learned potential, ±2 kJ/mol)

### CS(=O)(=O)c1ccc(S(C)(=O)=O)[nH]1

ion formed: atom | deprotonation enthalpy (kJ/mol)
CS(=O)(=O)c1ccc(S(C)(=O)=O)[n-]1: N | 1341.3
[CH2-]S(=O)(=O)c1ccc(S(C)(=O)=O)[nH]1: C | 1475.4

### CCc1nc(C(=O)O)ccc1C=C(C(=O)C(N)=O)c1cocn1

CCc1nc(C(=O)[O-])ccc1C=C(C(=O)C(N)=O)c1cocn1: O | 1407.0
CCc1nc(C(=O)O)ccc1C=C(C(=O)C([NH-])=O)c1cocn1: N | 1425.7

### CC(=O)c1cc(C)cc(-c2ccccc2)c1

[CH2-]C(=O)c1cc(C)cc(-c2ccccc2)c1: C | 1512.1

### CS(=O)N1C=CCC1

[CH2-]S(=O)N1C=CCC1: C | 1552.7

### OCC1CCN(F)C1

[O-]CC1CCN(F)C1: O | 1529.9

### COC1CC(C)OC1=O

CO[C-]1CC(C)OC1=O: C | 1549.2

### CC(=O)Nc1cnsn1

CC(=O)[N-]c1cnsn1: N | 1424.3
[CH2-]C(=O)Nc1cnsn1: C | 1499.9

### CC(CCC(F)(F)F)C(=O)N=[N+]=[N-]

C[C-](CCC(F)(F)F)C(=O)N=[N+]=[N-]: C | 1462.7

### CC(C)C(C)c1nnc(S(=O)(=O)C2CCCCN2)[nH]1

CC(C)C(C)c1nnc(S(=O)(=O)C2CCCCN2)[n-]1: N | 1347.8
CC(C)C(C)c1nnc(S(=O)(=O)[C-]2CCCCN2)[nH]1: C | 1510.3

### COCCCCC(=O)O

COCCCCC(=O)[O-]: O | 1436.0
COCCC[CH-]C(=O)O: C | 1530.8